**Enthalpies of isomers of C10H9ClO2, calculated (gas phase, 298.15 K, from a machine-learned potential, ±1 kJ/mol)**

{"isomer": "Clc1ccc([C@@H]2O[C@H]2[C@@H]2CO2)cc1", "relative_enthalpy_kj_per_mol": 0.0}
{"isomer": "Clc1ccc([C@@H]2O[C@H]2[C@H]2CO2)cc1", "relative_enthalpy_kj_per_mol": 0.2}
{"isomer": "Clc1ccc([C@@H]2O[C@@H]2[C@H]2CO2)cc1", "relative_enthalpy_kj_per_mol": 2.8}
{"isomer": "Clc1ccc([C@@H]2O[C@@H]2[C@@H]2CO2)cc1", "relative_enthalpy_kj_per_mol": 3.8}